# Proton affinities, calculated (isolated molecules, 298.15 K, ±0.5 kcal/mol)

## OB(O)C1CCCCN1

ion formed: atom; proton affinity (kcal/mol)
OB(O)C1CCCC[NH2+]1: N; 231.5
OB([OH2+])C1CCCCN1: O; 182.5

## OB(O)C1CCCCO1

OB(O)C1CCCC[OH+]1: O; 208.6

## OB(O)C1CCCN1

OB(O)C1CCC[NH2+]1: N; 234.7
OB([OH2+])C1CCCN1: O; 174.8

## OB(O)C1CCCNC1

OB(O)C1CCC[NH2+]C1: N; 233.6

## OB(O)C1CCCS1

OB(O)C1CCC[SH+]1: S; 205.5
OB([OH2+])C1CCCS1: O; 180.6

## OB(O)C1CCNCC1

OB(O)C1CC[NH2+]CC1: N; 229.0
OB([OH2+])C1CCNCC1: O; 183.0

## OB(O)C1CCOC1

OB(O)C1CC[OH+]C1: O; 199.9

## OB(O)C1CCOO1

OB(O)C1CCO[OH+]1: O; 191.9
OB(O)C1CC[OH+]O1: O; 185.0

## OB(O)C1CSCO1

OB(O)C1C[SH+]CO1: S; 200.4
OB(O)C1CSC[OH+]1: O; 198.5
OB([OH2+])C1CSCO1: O; 184.9

## OB(O)C1OCCCO1

OB(O)C1OCCC[OH+]1: O; 200.4

## OB(O)CC1CCCS1

OB(O)CC1CCC[SH+]1: S; 210.2

## OB(O)CC1CCSC1

OB(O)CC1CC[SH+]C1: S; 206.6
OB([OH2+])CC1CCSC1: O; 173.3